## Computed conformers (gas phase, atoms numbered as in the SMILES, hydrogens last, ±0.004 eV)

### O=C(O)C/N=C\C=C/[SiH3]

conformer	shape	relative energy (eV)
1	O1-C2-O3-H10 -180°; O1-C2-C4-N5 179°; C2-C4-N5-C6 -178°; N5-C6-C7-C8 -179°; hydrogen bond O3-H···N5 1.91 Å	0.000
2	O1-C2-O3-H10 -180°; O1-C2-C4-N5 180°; C2-C4-N5-C6 179°; N5-C6-C7-C8 -179°; hydrogen bond O3-H···N5 1.92 Å	0.012
3	O1-C2-O3-H10 1°; O1-C2-C4-N5 24°; C2-C4-N5-C6 -77°; N5-C6-C7-C8 -176°	0.109

### CC(=O)[C@H]1CCCCS1

conformer	shape	relative energy (eV)
1	C1-C2-C4-C5 156°; C2 on C4 axial	0.000
2	C1-C2-C4-C5 177°; C2 on C4 axial	0.010
3	C1-C2-C4-C5 179°; C2 on C4 equatorial	0.040
4	C1-C2-C4-C5 -85°; C2 on C4 equatorial	0.068
5	C1-C2-C4-C5 169°	0.214

### CC#C[C@H]1C=CCC[C@@H]1CF

conformer	shape	relative energy (eV)
1	C8-C9-C10-F11 -59°	0.000
2	C8-C9-C10-F11 173°	0.050
3	C8-C9-C10-F11 175°	0.116
4	C8-C9-C10-F11 -70°	0.145

### C#C/C=C\C(=O)OCC(C)(C)C

conformer	shape	relative energy (eV)
1	C3-C4-C5-O6 -180°; C4-C5-O7-C8 180°; C5-O7-C8-C9 180°; O7-C8-C9-C10 -180°	0.000
2	C3-C4-C5-O6 0°; C4-C5-O7-C8 180°; C5-O7-C8-C9 180°; O7-C8-C9-C10 -61°	0.024
3	C3-C4-C5-O6 174°; C4-C5-O7-C8 177°; C5-O7-C8-C9 -105°; O7-C8-C9-C10 -60°	0.032
4	C3-C4-C5-O6 4°; C4-C5-O7-C8 178°; C5-O7-C8-C9 -104°; O7-C8-C9-C10 180°	0.035

### NNc1ccnc2c(OC(F)(F)F)cnnc12

conformer	shape	relative energy (eV)
1	H18-N1-N2-C3 109°; N1-N2-C3-C4 11°; C7-C8-O9-C10 -178°; C8-O9-C10-F11 59°	0.000
2	H18-N1-N2-C3 -54°; N1-N2-C3-C4 -6°; C7-C8-O9-C10 179°; C8-O9-C10-F11 -60°	0.006
3	H18-N1-N2-C3 -111°; N1-N2-C3-C4 -9°; C7-C8-O9-C10 -99°; C8-O9-C10-F11 174°	0.018
4	H18-N1-N2-C3 -55°; N1-N2-C3-C4 -4°; C7-C8-O9-C10 -99°; C8-O9-C10-F11 174°	0.024
5	H18-N1-N2-C3 -113°; N1-N2-C3-C4 -7°; C7-C8-O9-C10 -59°; C8-O9-C10-F11 -135°	0.055

### CP(C)/C=C/C=C/C=C\c1ccc(C#N)cc1

conformer	shape	relative energy (eV)
1	C1-P2-C4-C5 129°; C4-C5-C6-C7 179°; C6-C7-C8-C9 176°; C8-C9-C10-C11 -39°	0.000
2	C1-P2-C4-C5 -124°; C4-C5-C6-C7 -180°; C6-C7-C8-C9 -176°; C8-C9-C10-C11 -144°	0.000
3	C1-P2-C4-C5 126°; C4-C5-C6-C7 178°; C6-C7-C8-C9 174°; C8-C9-C10-C11 -39°	0.001
4	C1-P2-C4-C5 -130°; C4-C5-C6-C7 178°; C6-C7-C8-C9 38°; C8-C9-C10-C11 -143°	0.160
5	C1-P2-C4-C5 -134°; C4-C5-C6-C7 177°; C6-C7-C8-C9 35°; C8-C9-C10-C11 -137°	0.160